# Bond strengths of C#CC(CCC(=O)OC)COC, computed (gas phase, 298.15 K, from a machine-learned potential, ±0.5 kcal/mol)

bond: radicals formed; bond dissociation enthalpy (kcal/mol)
C-C: [C]#C + COC[CH]CCC(=O)OC; 125.0
C-C: C#C[CH]COC + [CH2]CC(=O)OC; 80.2
C-C: C#CC([CH2])COC + [CH2]C(=O)OC; 88.0
C-C: C#CC(C[CH2])COC + CO[C]=O; 95.0
C-O: C#CC(CC[C]=O)COC + methoxy radical (C[O]); 100.7
C-O: C#CC(CCC([O])=O)COC + methyl radical ([CH3]); 88.2
C-C: C#C[CH]CCC(=O)OC + [CH2]OC; 75.8
C-O: C#CC([CH2])CCC(=O)OC + methoxy radical (C[O]); 86.9
C-O: C#CC(C[O])CCC(=O)OC + methyl radical ([CH3]); 83.8
C-H: [C]#CC(CCC(=O)OC)COC + hydrogen atom ([H]); 133.1
C-H: C#C[C](CCC(=O)OC)COC + hydrogen atom ([H]); 88.9
C-H: C#CC([CH]CC(=O)OC)COC + hydrogen atom ([H]); 101.3
C-H: C#CC(C[CH]C(=O)OC)COC + hydrogen atom ([H]); 94.6
C-H: C#CC(CCC(=O)O[CH2])COC + hydrogen atom ([H]); 99.8
C-H: C#CC([CH]OC)CCC(=O)OC + hydrogen atom ([H]); 96.7
C-H: C#CC(CCC(=O)OC)CO[CH2] + hydrogen atom ([H]); 96.8